Computed electron affinities of radicals (isolated molecules, 298.15 K, ±2 kJ/mol)

radical	anion	electron affinity (kJ/mol)
[NH]CCCc1cccc([N+](=O)[O-])c1	[NH-]CCCc1cccc([N+](=O)[O-])c1	132.1